**Computed bond strengths (gas phase, 298.15 K, machine-learned potential, ±0.02 eV)**

COCNC(=O)C(N)F

bond: radicals formed; bond dissociation enthalpy (eV)
- C-O: [CH3] + NC(F)C(=O)NC[O]; 3.657
- C-O: C[O] + [CH2]NC(=O)C(N)F; 3.553
- C-N: [CH2]OC + [NH]C(=O)C(N)F; 4.220
- C-N: COC[NH] + NC(F)[C]=O; 4.285
- C-C: COCN[C]=O + N[CH]F; 3.689
- C-N: COCNC(=O)[CH]F + [NH2]; 3.802
- C-F: COCNC(=O)[CH]N + [F]; 4.602
- C-H: [CH2]OCNC(=O)C(N)F + [H]; 4.208
- C-H: CO[CH]NC(=O)C(N)F + [H]; 4.083
- N-H: COC[N]C(=O)C(N)F + [H]; 4.745
- C-H: COCNC(=O)[C](N)F + [H]; 3.790
- N-H: COCNC(=O)C([NH])F + [H]; 4.398

COCNC(=O)C(N)S

- C-O: [CH3] + NC(S)C(=O)NC[O]; 3.674
- C-O: C[O] + [CH2]NC(=O)C(N)S; 3.564
- C-N: [CH2]OC + [NH]C(=O)C(N)S; 4.296
- C-N: COC[NH] + NC(S)[C]=O; 4.340
- C-C: COCN[C]=O + N[CH]S; 3.426
- C-N: COCNC(=O)[CH]S + [NH2]; 3.198
- C-S: COCNC(=O)[CH]N + [SH]; 2.816
- C-H: [CH2]OCNC(=O)C(N)S + [H]; 4.199
- C-H: CO[CH]NC(=O)C(N)S + [H]; 4.088
- N-H: COC[N]C(=O)C(N)S + [H]; 4.813
- C-H: COCNC(=O)[C](N)S + [H]; 3.448
- N-H: COCNC(=O)C([NH])S + [H]; 4.364
- S-H: COCNC(=O)C(N)[S] + [H]; 3.860

CP(C)CNC(=O)CN

- C-P: [CH3] + C[P]CNC(=O)CN; 3.260
- C-P: C[P]C + [CH2]NC(=O)CN; 2.856
- C-N: [CH2]P(C)C + [NH]C(=O)CN; 3.993
- C-N: CP(C)C[NH] + NC[C]=O; 4.178
- C-C: CP(C)CN[C]=O + [CH2]N; 3.592
- C-N: [CH2]C(=O)NCP(C)C + [NH2]; 3.676
- C-H: [CH2]P(C)CNC(=O)CN + [H]; 4.209
- C-H: CP(C)[CH]NC(=O)CN + [H]; 3.908
- N-H: CP(C)C[N]C(=O)CN + [H]; 4.530
- C-H: CP(C)CNC(=O)[CH]N + [H]; 3.823
- N-H: CP(C)CNC(=O)C[NH] + [H]; 4.321

CSC(N)C(=O)NCN

- C-S: [CH3] + NCNC(=O)C(N)[S]; 3.310
- C-S: C[S] + N[CH]C(=O)NCN; 2.669
- C-N: CS[CH]C(=O)NCN + [NH2]; 3.435
- C-C: CS[CH]N + NCN[C]=O; 3.460
- C-N: CSC(N)[C]=O + [NH]CN; 4.323
- C-N: CSC(N)C([NH])=O + [CH2]N; 4.044
- C-N: [CH2]NC(=O)C(N)SC + [NH2]; 3.621
- C-H: [CH2]SC(N)C(=O)NCN + [H]; 4.130
- C-H: CS[C](N)C(=O)NCN + [H]; 3.451
- N-H: CSC([NH])C(=O)NCN + [H]; 4.426
- N-H: CSC(N)C(=O)[N]CN + [H]; 4.708
- C-H: CSC(N)C(=O)N[CH]N + [H]; 4.118
- N-H: CSC(N)C(=O)NC[NH] + [H]; 4.495

CSC(N)C(=O)NCS

- C-S: [CH3] + NC([S])C(=O)NCS; 3.316
- C-S: C[S] + N[CH]C(=O)NCS; 2.640
- C-N: CS[CH]C(=O)NCS + [NH2]; 3.319
- C-C: CS[CH]N + O=[C]NCS; 3.513
- C-N: CSC(N)[C]=O + [NH]CS; 4.310
- C-N: CSC(N)C([NH])=O + [CH2]S; 3.961
- C-S: [CH2]NC(=O)C(N)SC + [SH]; 3.017
- C-H: [CH2]SC(N)C(=O)NCS + [H]; 4.128
- C-H: CS[C](N)C(=O)NCS + [H]; 3.435
- N-H: CSC([NH])C(=O)NCS + [H]; 4.402
- N-H: CSC(N)C(=O)[N]CS + [H]; 4.703
- C-H: CSC(N)C(=O)N[CH]S + [H]; 3.998
- S-H: CSC(N)C(=O)NC[S] + [H]; 3.826

CSCNC(=O)C(C)N

- C-S: [CH3] + CC(N)C(=O)NC[S]; 3.259
- C-S: C[S] + [CH2]NC(=O)C(C)N; 2.914
- C-N: [CH2]SC + CC(N)C([NH])=O; 3.965
- C-N: CSC[NH] + CC(N)[C]=O; 4.267
- C-C: CSCN[C]=O + C[CH]N; 3.604
- C-C: CSCNC(=O)[CH]N + [CH3]; 3.204
- C-N: C[CH]C(=O)NCSC + [NH2]; 3.570
- C-H: [CH2]SCNC(=O)C(C)N + [H]; 4.086
- C-H: CS[CH]NC(=O)C(C)N + [H]; 3.974
- N-H: CSC[N]C(=O)C(C)N + [H]; 4.736
- C-H: CSCNC(=O)[C](C)N + [H]; 3.689
- C-H: [CH2]C(N)C(=O)NCSC + [H]; 4.436
- N-H: CSCNC(=O)C(C)[NH] + [H]; 4.367

CSCNC(=O)C(N)F

- C-S: [CH3] + NC(F)C(=O)NC[S]; 3.265
- C-S: C[S] + [CH2]NC(=O)C(N)F; 2.915
- C-N: [CH2]SC + [NH]C(=O)C(N)F; 3.936
- C-N: CSC[NH] + NC(F)[C]=O; 4.290
- C-C: CSCN[C]=O + N[CH]F; 3.720
- C-N: CSCNC(=O)[CH]F + [NH2]; 3.827
- C-F: CSCNC(=O)[CH]N + [F]; 4.325
- C-H: [CH2]SCNC(=O)C(N)F + [H]; 4.123
- C-H: CS[CH]NC(=O)C(N)F + [H]; 3.968
- N-H: CSC[N]C(=O)C(N)F + [H]; 4.659
- C-H: CSCNC(=O)[C](N)F + [H]; 3.817
- N-H: CSCNC(=O)C([NH])F + [H]; 4.414

CSCNC(=O)C(N)N

- C-S: [CH3] + NC(N)C(=O)NC[S]; 3.255
- C-S: C[S] + [CH2]NC(=O)C(N)N; 2.897
- C-N: [CH2]SC + [NH]C(=O)C(N)N; 4.015
- C-N: CSC[NH] + NC(N)[C]=O; 4.336
- C-C: CSCN[C]=O + N[CH]N; 3.621
- C-N: CSCNC(=O)[CH]N + [NH2]; 3.191
- C-H: [CH2]SCNC(=O)C(N)N + [H]; 4.089
- C-H: CS[CH]NC(=O)C(N)N + [H]; 3.973
- N-H: CSC[N]C(=O)C(N)N + [H]; 4.739
- C-H: CSCNC(=O)[C](N)N + [H]; 3.561
- N-H: CSCNC(=O)C([NH])N + [H]; 4.360